Computed forces (±0.009 eV/Å), one bond to hydrogen stretched or pressed. Atoms in the order of the SMILES, hydrogens last

molecule	bond	relaxed length (Å)	length (Å)	force on H, away from its neighbour (eV/Å)	energy above the relaxed shape (eV)
CC(=O)N[SiH2]OCOC(C)=O	C7–H19	1.091	0.960	6.297	0.361
F/C=C(\c1ccco1)C1CC1	C5–H13	1.074	0.988	4.076	0.161
O=[N+]([O-])c1ccc(CP(=O)(O)O)cc1	C8–H18	1.091	1.200	-2.638	0.160